Bond dissociation enthalpy by substituent, computed (gas phase, 298.15 K, ±0.6 kcal/mol)

| substituent | molecule | product | bond dissociation enthalpy (kcal/mol) |
| --- | --- | --- | --- |
| tert-butyl | CC(C)c1cccc2ccc(C(C)(C)C)cc12 | CC(C)c1cccc2[c]cc(C(C)(C)C)cc12 + [H] | 112.6 |
| dimethylamino | CC(C)c1cccc2ccc(N(C)C)cc12 | CC(C)c1cccc2[c]cc(N(C)C)cc12 + [H] | 112.6 |
| isopropyl | CC(C)c1ccc2cccc(C(C)C)c2c1 | CC(C)c1c[c]c2cccc(C(C)C)c2c1 + [H] | 112.6 |
| aminomethyl | CC(C)c1cccc2ccc(CN)cc12 | CC(C)c1cccc2[c]cc(CN)cc12 + [H] | 112.7 |
| cyclopropyl | CC(C)c1cccc2ccc(C3CC3)cc12 | CC(C)c1cccc2[c]cc(C3CC3)cc12 + [H] | 112.7 |
| ethyl | CCc1ccc2cccc(C(C)C)c2c1 | CCc1c[c]c2cccc(C(C)C)c2c1 + [H] | 112.7 |
| methyl | Cc1ccc2cccc(C(C)C)c2c1 | Cc1c[c]c2cccc(C(C)C)c2c1 + [H] | 112.7 |
| vinyl | C=Cc1ccc2cccc(C(C)C)c2c1 | C=Cc1c[c]c2cccc(C(C)C)c2c1 + [H] | 112.8 |
| amino | CC(C)c1cccc2ccc(N)cc12 | CC(C)c1cccc2[c]cc(N)cc12 + [H] | 112.8 |
| acetyl | CC(=O)c1ccc2cccc(C(C)C)c2c1 | CC(=O)c1c[c]c2cccc(C(C)C)c2c1 + [H] | 112.8 |
| H | CC(C)c1cccc2ccccc12 | CC(C)c1cccc2[c]cccc12 + [H] | 112.9 |
| hydroxymethyl | CC(C)c1cccc2ccc(CO)cc12 | CC(C)c1cccc2[c]cc(CO)cc12 + [H] | 112.9 |
| methylthio | CSc1ccc2cccc(C(C)C)c2c1 | CSc1c[c]c2cccc(C(C)C)c2c1 + [H] | 112.9 |
| mercapto | CC(C)c1cccc2ccc(S)cc12 | CC(C)c1cccc2[c]cc(S)cc12 + [H] | 112.9 |
| methoxy | COc1ccc2cccc(C(C)C)c2c1 | COc1c[c]c2cccc(C(C)C)c2c1 + [H] | 113.0 |
| formyl | CC(C)c1cccc2ccc(C=O)cc12 | CC(C)c1cccc2[c]cc(C=O)cc12 + [H] | 113.0 |
| bromo | CC(C)c1cccc2ccc(Br)cc12 | CC(C)c1cccc2[c]cc(Br)cc12 + [H] | 113.0 |
| carbamoyl | CC(C)c1cccc2ccc(C(N)=O)cc12 | CC(C)c1cccc2[c]cc(C(N)=O)cc12 + [H] | 113.0 |
| hydroxy | CC(C)c1cccc2ccc(O)cc12 | CC(C)c1cccc2[c]cc(O)cc12 + [H] | 113.1 |
| methoxycarbonyl | COC(=O)c1ccc2cccc(C(C)C)c2c1 | COC(=O)c1c[c]c2cccc(C(C)C)c2c1 + [H] | 113.1 |
| ethynyl | C#Cc1ccc2cccc(C(C)C)c2c1 | C#Cc1c[c]c2cccc(C(C)C)c2c1 + [H] | 113.1 |
| acetamido | CC(=O)Nc1ccc2cccc(C(C)C)c2c1 | CC(=O)Nc1c[c]c2cccc(C(C)C)c2c1 + [H] | 113.1 |
| chloro | CC(C)c1cccc2ccc(Cl)cc12 | CC(C)c1cccc2[c]cc(Cl)cc12 + [H] | 113.1 |
| carboxy | CC(C)c1cccc2ccc(C(=O)O)cc12 | CC(C)c1cccc2[c]cc(C(=O)O)cc12 + [H] | 113.2 |
| acetoxy | CC(=O)Oc1ccc2cccc(C(C)C)c2c1 | CC(=O)Oc1c[c]c2cccc(C(C)C)c2c1 + [H] | 113.2 |
| methylsulfonyl | CC(C)c1cccc2ccc(S(C)(=O)=O)cc12 | CC(C)c1cccc2[c]cc(S(C)(=O)=O)cc12 + [H] | 113.3 |
| fluoro | CC(C)c1cccc2ccc(F)cc12 | CC(C)c1cccc2[c]cc(F)cc12 + [H] | 113.3 |
| trifluoromethyl | CC(C)c1cccc2ccc(C(F)(F)F)cc12 | CC(C)c1cccc2[c]cc(C(F)(F)F)cc12 + [H] | 113.4 |
| cyano | CC(C)c1cccc2ccc(C#N)cc12 | CC(C)c1cccc2[c]cc(C#N)cc12 + [H] | 113.5 |
| nitro | CC(C)c1cccc2ccc([N+](=O)[O-])cc12 | CC(C)c1cccc2[c]cc([N+](=O)[O-])cc12 + [H] | 113.6 |